Computed positions (Å) and forces (eV/Å, ±0.009), a distorted molecule. Atoms in the order of the SMILES, hydrogens last

# OC[C@@H](CC(F)(F)F)OC(F)(F)F

Energy above the relaxed shape: 0.513 eV

19
positions, forces
O -1.745 -1.142 1.314 4.164 -8.270 -4.069
C -0.298 -1.128 1.223 -1.091 0.819 0.417
C 0.146 -0.021 0.284 -0.006 0.003 0.033
C -0.353 -0.167 -1.145 -0.017 -0.019 -0.024
C 0.429 -1.166 -1.955 0.024 0.006 -0.018
F 1.739 -0.876 -1.967 -0.012 0.000 0.007
F 0.313 -2.416 -1.487 0.001 -0.006 0.014
F 0.013 -1.180 -3.222 -0.010 0.008 -0.001
O -0.443 1.192 0.820 0.065 0.015 0.003
C 0.389 2.233 0.948 -0.014 -0.020 0.021
F -0.293 3.254 1.428 0.009 -0.018 -0.015
F 0.936 2.596 -0.218 0.011 -0.001 -0.005
F 1.405 1.975 1.780 -0.013 0.007 -0.014
H -2.047 -0.431 1.658 -2.726 7.598 3.675
H 0.083 -2.082 0.870 -0.466 -0.090 0.008
H 0.119 -0.928 2.212 0.077 -0.033 -0.033
H 1.232 0.065 0.309 0.001 -0.002 -0.013
H -1.399 -0.469 -1.147 0.006 0.011 0.003
H -0.260 0.788 -1.658 -0.002 -0.010 0.009

Bond to hydrogen, length, relaxed length, force on H away from its neighbour:
O1–H14 0.846 0.960 8.857
C2–H15 1.086 1.086 -0.087
C2–H16 1.092 1.092 -0.007
C3–H17 1.090 1.090 0.001
C4–H18 1.089 1.089 -0.009
C4–H19 1.088 1.088 -0.013